## Enthalpies of homolysis (calculated, gas phase, 298.15 K, from a machine-learned potential, ±2 kJ/mol)

### CC(Br)Oc1ccccc1

| bond | radicals formed | enthalpy of homolysis (kJ/mol) |
| --- | --- | --- |
| C-C | [CH3] (methyl radical) + Br[CH]Oc1ccccc1 | 378.5 |
| C-Br | C[CH]Oc1ccccc1 + [Br] (bromine atom) | 288.7 |
| C-O | C[CH]Br + [O]c1ccccc1 (phenoxy radical) | 284.3 |
| C-O | CC([O])Br + [c]1ccccc1 (phenyl radical) | 423.2 |
| C-H | [CH2]C(Br)Oc1ccccc1 + [H] (hydrogen atom) | 421.3 |
| C-H | C[C](Br)Oc1ccccc1 + [H] (hydrogen atom) | 401.7 |
| C-H | CC(Br)Oc1[c]cccc1 + [H] (hydrogen atom) | 471.5 |
| C-H | CC(Br)Oc1c[c]ccc1 + [H] (hydrogen atom) | 471.6 |
| C-H | CC(Br)Oc1cc[c]cc1 + [H] (hydrogen atom) | 475.7 |

### CC(Br)S(C)(=O)=O

| bond | radicals formed | enthalpy of homolysis (kJ/mol) |
| --- | --- | --- |
| C-C | [CH3] (methyl radical) + CS(=O)(=O)[CH]Br | 380.3 |
| C-Br | C[CH]S(C)(=O)=O + [Br] (bromine atom) | 284.3 |
| C-S | C[CH]Br + C[S](=O)=O | 281.7 |
| C-S | CC(Br)[S](=O)=O + [CH3] (methyl radical) | 306.6 |
| C-H | [CH2]C(Br)S(C)(=O)=O + [H] (hydrogen atom) | 423.8 |
| C-H | C[C](Br)S(C)(=O)=O + [H] (hydrogen atom) | 405.9 |
| C-H | [CH2]S(=O)(=O)C(C)Br + [H] (hydrogen atom) | 438.1 |

### CC(Br)S(C)=O

| bond | radicals formed | enthalpy of homolysis (kJ/mol) |
| --- | --- | --- |
| C-C | [CH3] (methyl radical) + CS(=O)[CH]Br | 378.0 |
| C-Br | C[CH]S(C)=O + [Br] (bromine atom) | 285.3 |
| C-S | C[CH]Br + C[S]=O | 216.8 |
| C-S | CC(Br)[S]=O + [CH3] (methyl radical) | 230.6 |
| C-H | [CH2]C(Br)S(C)=O + [H] (hydrogen atom) | 423.9 |
| C-H | C[C](Br)S(C)=O + [H] (hydrogen atom) | 402.3 |
| C-H | [CH2]S(=O)C(C)Br + [H] (hydrogen atom) | 425.8 |

### CC(Br)c1ccc(C(F)(F)F)cc1

| bond | radicals formed | enthalpy of homolysis (kJ/mol) |
| --- | --- | --- |
| C-C | [CH3] (methyl radical) + FC(F)(F)c1ccc([CH]Br)cc1 | 327.9 |
| C-Br | C[CH]c1ccc(C(F)(F)F)cc1 + [Br] (bromine atom) | 242.4 |
| C-C | C[CH]Br + FC(F)(F)c1cc[c]cc1 | 423.8 |
| C-C | CC(Br)c1cc[c]cc1 + F[C](F)F | 462.9 |
| C-F | CC(Br)c1ccc([C](F)F)cc1 + [F] (fluorine atom) | 496.8 |
| C-H | [CH2]C(Br)c1ccc(C(F)(F)F)cc1 + [H] (hydrogen atom) | 417.4 |
| C-H | C[C](Br)c1ccc(C(F)(F)F)cc1 + [H] (hydrogen atom) | 365.8 |
| C-H | CC(Br)c1[c]cc(C(F)(F)F)cc1 + [H] (hydrogen atom) | 473.9 |
| C-H | CC(Br)c1c[c]c(C(F)(F)F)cc1 + [H] (hydrogen atom) | 477.9 |

### CC(Br)c1ccc(N)cc1

| bond | radicals formed | enthalpy of homolysis (kJ/mol) |
| --- | --- | --- |
| C-C | [CH3] (methyl radical) + Nc1ccc([CH]Br)cc1 | 325.5 |
| C-Br | C[CH]c1ccc(N)cc1 + [Br] (bromine atom) | 245.6 |
| C-C | C[CH]Br + Nc1cc[c]cc1 | 428.7 |
| C-N | CC(Br)c1cc[c]cc1 + [NH2] (amino radical) | 438.0 |
| C-H | [CH2]C(Br)c1ccc(N)cc1 + [H] (hydrogen atom) | 415.7 |
| C-H | C[C](Br)c1ccc(N)cc1 + [H] (hydrogen atom) | 365.6 |
| C-H | CC(Br)c1[c]cc(N)cc1 + [H] (hydrogen atom) | 471.9 |
| C-H | CC(Br)c1c[c]c(N)cc1 + [H] (hydrogen atom) | 474.0 |
| N-H | CC(Br)c1ccc([NH])cc1 + [H] (hydrogen atom) | 380.6 |

### CC(Br)c1ccc([N+](=O)[O-])cc1

| bond | radicals formed | enthalpy of homolysis (kJ/mol) |
| --- | --- | --- |
| C-C | [CH3] (methyl radical) + O=[N+]([O-])c1ccc([CH]Br)cc1 | 325.0 |
| C-Br | C[CH]c1ccc([N+](=O)[O-])cc1 + [Br] (bromine atom) | 237.9 |
| C-C | C[CH]Br + O=[N+]([O-])c1cc[c]cc1 | 424.3 |
| C-H | [CH2]C(Br)c1ccc([N+](=O)[O-])cc1 + [H] (hydrogen atom) | 417.5 |
| C-H | C[C](Br)c1ccc([N+](=O)[O-])cc1 + [H] (hydrogen atom) | 362.2 |
| C-H | CC(Br)c1[c]cc([N+](=O)[O-])cc1 + [H] (hydrogen atom) | 475.6 |
| C-H | CC(Br)c1c[c]c([N+](=O)[O-])cc1 + [H] (hydrogen atom) | 483.8 |
| C-N | CC(Br)c1cc[c]cc1 + O=[N+][O-] | 307.7 |

### CC(Br)c1ccccc1

| bond | radicals formed | enthalpy of homolysis (kJ/mol) |
| --- | --- | --- |
| C-C | [CH3] (methyl radical) + Br[CH]c1ccccc1 | 328.1 |
| C-Br | C[CH]c1ccccc1 + [Br] (bromine atom) | 245.6 |
| C-C | C[CH]Br + [c]1ccccc1 (phenyl radical) | 422.9 |
| C-H | [CH2]C(Br)c1ccccc1 + [H] (hydrogen atom) | 416.7 |
| C-H | C[C](Br)c1ccccc1 + [H] (hydrogen atom) | 367.2 |
| C-H | CC(Br)c1[c]cccc1 + [H] (hydrogen atom) | 471.1 |
| C-H | CC(Br)c1c[c]ccc1 + [H] (hydrogen atom) | 471.9 |
| C-H | CC(Br)c1cc[c]cc1 + [H] (hydrogen atom) | 472.9 |

### CC(Br)c1ccco1

| bond | radicals formed | enthalpy of homolysis (kJ/mol) |
| --- | --- | --- |
| C-C | [CH3] (methyl radical) + Br[CH]c1ccco1 | 321.7 |
| C-Br | C[CH]c1ccco1 + [Br] (bromine atom) | 231.1 |
| C-C | C[CH]Br + [c]1ccco1 | 459.8 |
| C-H | [CH2]C(Br)c1ccco1 + [H] (hydrogen atom) | 417.3 |
| C-H | C[C](Br)c1ccco1 + [H] (hydrogen atom) | 353.4 |
| C-H | CC(Br)c1[c]cco1 + [H] (hydrogen atom) | 502.0 |
| C-H | CC(Br)c1c[c]co1 + [H] (hydrogen atom) | 502.4 |
| C-H | CC(Br)c1cc[c]o1 + [H] (hydrogen atom) | 502.2 |